Acidities, computed (isolated molecules, 298.15 K, machine-learned potential, ±2 kJ/mol):

**C#CC1CCCCC1C1CC1**

| ion formed | atom | deprotonation enthalpy (kJ/mol) |
| --- | --- | --- |
| [C-]#CC1CCCCC1C1CC1 | C | 1579 |

**CCCSC(C)=O**

| ion formed | atom | deprotonation enthalpy (kJ/mol) |
| --- | --- | --- |
| [CH2-]C(=O)SCCC | C | 1513 |

**O=C(O)c1ccnc(Cc2ccccc2)n1**

| ion formed | atom | deprotonation enthalpy (kJ/mol) |
| --- | --- | --- |
| O=C([O-])c1ccnc(Cc2ccccc2)n1 | O | 1406 |

**CC(=O)n1nccc1Cl**

| ion formed | atom | deprotonation enthalpy (kJ/mol) |
| --- | --- | --- |
| [CH2-]C(=O)n1nccc1Cl | C | 1492 |

**C#CCNC(=O)c1cccc(C(=O)OC)c1**

| ion formed | atom | deprotonation enthalpy (kJ/mol) |
| --- | --- | --- |
| C#CC[N-]C(=O)c1cccc(C(=O)OC)c1 | N | 1439 |
| [C-]#CCNC(=O)c1cccc(C(=O)OC)c1 | C | 1537 |

**CSC1CC(=O)N(N)C1**

| ion formed | atom | deprotonation enthalpy (kJ/mol) |
| --- | --- | --- |
| CSC1[CH-]C(=O)N(N)C1 | C | 1508 |
| CSC1CC(=O)N([NH-])C1 | N | 1541 |

**Nc1cnc(N)cn1**

| ion formed | atom | deprotonation enthalpy (kJ/mol) |
| --- | --- | --- |
| [NH-]c1cnc(N)cn1 | N | 1509 |

**CC(=O)CN=C=S**

| ion formed | atom | deprotonation enthalpy (kJ/mol) |
| --- | --- | --- |
| CC(=O)[CH-]N=C=S | C | 1423 |
| [CH2-]C(=O)CN=C=S | C | 1471 |

**NC(=O)C1CCN(C(N)=O)C1**

| ion formed | atom | deprotonation enthalpy (kJ/mol) |
| --- | --- | --- |
| [NH-]C(=O)C1CCN(C(N)=O)C1 | N | 1470 |
| [NH-]C(=O)N1CCC(C(N)=O)C1 | N | 1481 |
| NC(=O)[C-]1CCN(C(N)=O)C1 | C | 1530 |

**NCCC(=O)c1cccc([N+](=O)[O-])c1**

| ion formed | atom | deprotonation enthalpy (kJ/mol) |
| --- | --- | --- |
| NC[CH-]C(=O)c1cccc([N+](=O)[O-])c1 | C | 1459 |
| [NH-]CCC(=O)c1cccc([N+](=O)[O-])c1 | N | 1578 |